**Calculated geometry and vibrations (isolated molecules, Å, at the energy minimum)**

CC(C)c1ccc(Cl)cc1F, C9H10ClF

21
CC(C)c1ccc(Cl)cc1F
C -0.624 1.631 1.604
C 1.625 -0.034 -1.787
Cl 1.360 -0.839 -4.353
H -1.044 1.801 2.595
H 2.649 0.194 -2.040
H -1.219 -1.263 -3.189
C 1.137 0.188 -0.507
H -0.029 -1.763 2.021
H 1.804 0.594 0.241
H 0.412 1.971 1.617
C 0.772 -0.556 -2.751
C -0.988 -0.616 -1.160
C -0.706 0.149 1.241
F -2.271 -0.912 -0.885
H 1.101 -0.436 2.290
C -0.184 -0.096 -0.154
H -1.171 2.243 0.889
H -0.366 -0.549 3.260
C 0.044 -0.704 2.262
C -0.547 -0.856 -2.451
H -1.755 -0.146 1.257

Vibrational wavenumbers, cm⁻¹: 18, 76, 168, 198, 219, 240, 253, 259, 271, 400, 401, 422, 494, 511, 575, 602, 653, 738, 742, 834, 879, 901, 926, 935, 969, 975, 1078, 1101, 1126, 1143, 1181, 1217, 1252, 1295, 1308, 1360, 1390, 1404, 1423, 1445, 1493, 1499, 1510, 1512, 1530, 1625, 1656, 3034, 3036, 3079, 3107, 3116, 3119, 3121, 3186, 3219, 3227
Zero-point energy: 105.0 kcal/mol
Entropy at 298.15 K (vibrations below 60 cm^-1 counted as 60): 424.8 J/(mol K)
Rotational constants (GHz): 1.971, 0.522, 0.453

CCO[C@H](c1nnns1)C(F)F, C5H7F2N3OS

19
CCO[C@H](c1nnns1)C(F)F
H 2.720 0.481 1.653
H -0.752 0.777 -1.186
H 3.318 1.836 0.690
H 1.852 2.020 1.662
F 0.717 -0.942 -2.328
N -3.886 -0.933 0.644
F 0.195 -2.311 -0.708
C -0.558 -0.083 -0.533
C 1.600 0.865 -0.132
S -1.883 -0.377 1.943
H -1.142 -1.588 -1.998
N -3.500 -0.806 1.856
C -1.795 -0.382 0.254
N -2.936 -0.699 -0.299
H 1.267 1.708 -0.745
C 2.421 1.330 1.043
O 0.452 0.191 0.392
C -0.259 -1.274 -1.444
H 2.170 0.186 -0.765

Vibrational wavenumbers, cm⁻¹: 23, 32, 57, 78, 101, 143, 226, 254, 266, 275, 323, 355, 475, 532, 569, 628, 662, 742, 771, 814, 826, 889, 938, 946, 1039, 1076, 1112, 1146, 1156, 1187, 1216, 1248, 1275, 1313, 1315, 1353, 1404, 1411, 1416, 1445, 1494, 1495, 1510, 1535, 3014, 3020, 3054, 3093, 3116, 3136, 3141
Zero-point energy: 83.8 kcal/mol
Entropy at 298.15 K (vibrations below 60 cm^-1 counted as 60): 461.0 J/(mol K)
Rotational constants (GHz): 1.230, 0.590, 0.448

C#CC[C@H](O)C(=O)COC(F)(F)F, C7H7F3O3

20
C#CC[C@H](O)C(=O)COC(F)(F)F
H 0.868 1.076 -0.839
C 0.606 1.265 0.205
C 2.707 0.440 0.813
H -1.151 -2.472 0.014
F 3.231 1.666 0.857
H -2.992 0.246 0.558
C -0.853 0.918 0.387
C -1.087 -1.139 -1.609
H -1.664 -0.475 -3.698
C -0.719 -1.505 -0.244
O -1.698 1.747 0.146
O -2.632 -0.576 0.917
C -1.244 -0.492 0.790
O 1.389 0.438 1.073
F 2.981 -0.055 -0.398
C -1.390 -0.775 -2.717
H 0.364 -1.592 -0.161
F 3.304 -0.311 1.716
H 0.754 2.316 0.439
H -0.774 -0.721 1.749

Vibrational wavenumbers, cm⁻¹: 17, 34, 57, 88, 102, 136, 145, 208, 232, 322, 337, 366, 381, 411, 441, 476, 518, 600, 626, 637, 654, 664, 688, 720, 797, 887, 907, 929, 1025, 1037, 1108, 1138, 1198, 1205, 1221, 1260, 1284, 1293, 1312, 1336, 1374, 1406, 1452, 1478, 1495, 1782, 2179, 3052, 3056, 3068, 3115, 3138, 3462, 3729
Zero-point energy: 86.6 kcal/mol
Entropy at 298.15 K (vibrations below 60 cm^-1 counted as 60): 480.5 J/(mol K)
Rotational constants (GHz): 1.302, 0.457, 0.425

CN([C@H]1CCOC1)[C@@H](Cl)Nc1nn(C(N)=O)nc1Cl, C9H14Cl2N6O2

33
CN([C@H]1CCOC1)[C@@H](Cl)Nc1nn(C(N)=O)nc1Cl
H 0.594 -2.082 0.216
H 0.781 3.332 1.997
C 2.882 3.483 1.383
O -4.926 -0.616 -1.489
C 0.151 -0.109 -0.104
N -2.394 -1.231 -0.588
H 0.440 2.275 -0.074
N -0.177 -1.431 0.262
C 1.334 1.904 0.423
O 3.577 2.660 0.459
C 1.618 2.698 1.715
H 2.640 4.444 0.915
H 3.532 3.657 2.236
H -0.740 0.491 -0.231
Cl -0.633 -4.650 -0.220
H 2.750 -0.700 0.126
H 1.991 -1.131 1.680
H -6.225 -2.675 -2.204
Cl 0.763 -0.174 -1.982
C -1.649 -3.315 -0.481
N -2.880 -3.412 -0.941
H 1.803 2.001 2.530
C -1.341 -1.956 -0.259
N -3.286 -2.143 -0.989
C -4.590 -1.767 -1.458
H 2.337 2.996 -1.162
H 2.955 1.345 -0.982
N -5.316 -2.842 -1.819
C 2.577 2.207 -0.442
C 2.268 -0.306 1.026
N 1.094 0.490 0.706
H -4.918 -3.762 -1.796
H 2.988 0.318 1.548

Vibrational wavenumbers, cm⁻¹: 23, 26, 39, 53, 66, 76, 86, 107, 138, 158, 180, 187, 204, 232, 243, 257, 279, 302, 322, 346, 378, 399, 429, 483, 514, 565, 566, 589, 610, 631, 635, 672, 687, 729, 737, 751, 798, 876, 906, 940, 958, 961, 984, 992, 1054, 1104, 1110, 1118, 1133, 1148, 1170, 1187, 1212, 1224, 1236, 1268, 1272, 1278, 1295, 1307, 1317, 1329, 1351, 1356, 1393, 1397, 1439, 1450, 1461, 1490, 1494, 1505, 1510, 1528, 1538, 1570, 1608, 1619, 1850, 2999, 3007, 3013, 3077, 3095, 3095, 3125, 3135, 3151, 3157, 3188, 3578, 3617, 3762
Zero-point energy: 160.7 kcal/mol
Entropy at 298.15 K (vibrations below 60 cm^-1 counted as 60): 603.0 J/(mol K)
Rotational constants (GHz): 0.573, 0.147, 0.129

CC(C)[C@]12CCCN[C@]1(C#N)[C@H](CO)C[C@@H]2/C=N/[C@@H]1OC[C@H]1C, C18H29N3O2

52
CC(C)[C@]12CCCN[C@]1(C#N)[C@H](CO)C[C@@H]2/C=N/[C@@H]1OC[C@H]1C
H 3.030 5.272 -3.072
H 0.690 -2.764 2.259
C -1.680 -1.740 -0.133
C 1.864 2.958 -0.678
H 0.913 -2.513 -1.323
H 3.953 4.469 -1.800
O -0.369 -4.115 -1.634
C -3.065 -1.191 -0.323
H 2.154 -2.510 1.327
H 3.340 3.540 -3.172
H -0.514 -4.200 -0.686
C -0.651 -0.312 -1.786
H 0.991 3.950 -2.396
C -1.604 -0.362 1.924
H 0.739 -3.234 0.579
N -1.796 -2.986 0.614
C 3.113 4.356 -2.487
H -1.930 -2.029 -2.253
H 0.571 5.548 -0.580
H -2.364 -3.629 0.072
C -0.842 -0.674 0.634
C -2.484 -2.757 1.903
O 1.395 3.851 0.357
C 0.003 -2.769 -1.866
C 0.033 1.608 -0.242
H -0.223 2.292 0.569
H -2.483 -1.438 3.576
H 0.966 -0.424 2.960
H 2.319 5.644 -0.230
N -4.161 -0.857 -0.489
H -1.891 0.854 -0.447
H 2.371 -0.236 1.922
C 1.837 4.082 -1.725
H 1.183 -0.824 -0.039
C -1.832 -1.648 2.726
C 1.502 4.986 -0.532
H -1.078 0.370 2.533
H -3.535 -2.495 1.733
C 0.663 -1.046 0.896
H -2.461 -3.694 2.457
H 0.234 -2.697 -2.929
H -1.188 0.173 -2.598
H 1.054 0.921 1.827
C -1.115 -1.775 -1.576
H -0.887 -1.999 3.135
C 1.064 -2.477 1.279
H -2.569 0.081 1.667
H 0.407 -0.281 -2.045
C -0.877 0.442 -0.460
N 1.055 1.817 -0.967
C 1.286 -0.132 1.959
H 2.869 2.596 -0.441

Vibrational wavenumbers, cm⁻¹: 24, 34, 44, 59, 100, 106, 115, 129, 138, 144, 167, 185, 191, 210, 222, 239, 254, 273, 276, 292, 302, 314, 322, 341, 359, 372, 376, 404, 427, 456, 461, 486, 491, 523, 529, 565, 584, 612, 623, 659, 674, 719, 760, 795, 844, 862, 869, 875, 898, 906, 918, 930, 934, 939, 963, 970, 980, 988, 1001, 1005, 1005, 1020, 1042, 1064, 1075, 1089, 1097, 1112, 1122, 1134, 1140, 1143, 1154, 1157, 1161, 1170, 1182, 1195, 1197, 1204, 1235, 1236, 1258, 1261, 1269, 1282, 1302, 1308, 1316, 1331, 1333, 1348, 1363, 1364, 1379, 1384, 1387, 1399, 1403, 1408, 1409, 1413, 1415, 1422, 1428, 1440, 1479, 1488, 1489, 1504, 1504, 1506, 1507, 1508, 1516, 1520, 1526, 1532, 1533, 1710, 2257, 2994, 3030, 3031, 3034, 3038, 3043, 3044, 3047, 3048, 3057, 3062, 3064, 3069, 3078, 3087, 3091, 3102, 3103, 3103, 3107, 3113, 3114, 3117, 3117, 3132, 3136, 3198, 3483, 3784
Zero-point energy: 288.5 kcal/mol
Entropy at 298.15 K (vibrations below 60 cm^-1 counted as 60): 648.2 J/(mol K)
Rotational constants (GHz): 0.463, 0.153, 0.147